Conformers, calculated (isolated molecules, atoms numbered as in the SMILES, hydrogens last, ±0.4 kJ/mol)

**NS(=O)(=O)c1cc2[nH]nc(/C=C/c3ccon3)c2cn1**

conformer: shape, energy above the lowest (kJ/mol)
1: H21-N1-S2-O3 54°; N1-S2-C5-C6 -136°; N9-C10-C11-C12 178°; C11-C12-C13-C14 -1°, 0.00
2: H21-N1-S2-O3 10°; N1-S2-C5-C6 -124°; N9-C10-C11-C12 -176°; C11-C12-C13-C14 1°, 5.64
3: H21-N1-S2-O3 12°; N1-S2-C5-C6 -124°; N9-C10-C11-C12 -1°; C11-C12-C13-C14 0°, 9.35
4: H21-N1-S2-O3 16°; N1-S2-C5-C6 -125°; N9-C10-C11-C12 -2°; C11-C12-C13-C14 179°, 12.41
5: H21-N1-S2-O3 143°; N1-S2-C5-C6 -121°; N9-C10-C11-C12 -167°; C11-C12-C13-C14 -167°, 12.52

**NS(=O)(=O)c1cc2[nH]nc(/C=C\c3ccon3)c2cn1**

1: H21-N1-S2-O3 -119°; N1-S2-C5-C6 -124°; N9-C10-C11-C12 -142°; C11-C12-C13-C14 29°, 0.00
2: H21-N1-S2-O3 148°; N1-S2-C5-C6 -124°; N9-C10-C11-C12 142°; C11-C12-C13-C14 -31°, 1.07
3: H21-N1-S2-O3 121°; N1-S2-C5-C6 124°; N9-C10-C11-C12 -2°; C11-C12-C13-C14 0°, 3.05

**NS(=O)(=O)c1cc2c(Br)cc(CCO)nc2nn1**

1: H19-N1-S2-O3 -52°; N1-S2-C5-C6 139°; C10-C11-C12-C13 172°; C11-C12-C13-O14 66°; C12-C13-O14-H27 -70°; hydrogen bond O14-H···N15 2.16 Å, 0.00
2: H19-N1-S2-O3 14°; N1-S2-C5-C6 -126°; C10-C11-C12-C13 -166°; C11-C12-C13-O14 -68°; C12-C13-O14-H27 68°; hydrogen bond O14-H···N15 2.14 Å, 5.31
3: H19-N1-S2-O3 -12°; N1-S2-C5-C6 125°; C10-C11-C12-C13 85°; C11-C12-C13-O14 -64°; C12-C13-O14-H27 175°, 12.54
4: H19-N1-S2-O3 -12°; N1-S2-C5-C6 125°; C10-C11-C12-C13 -85°; C11-C12-C13-O14 65°; C12-C13-O14-H27 -176°, 12.73

**NS(=O)(=O)c1cc2c(c(C(=O)Cc3ccon3)c1)CCNCC2**

1: H24-N1-S2-O3 -114°; N1-S2-C5-C6 -93°; C8-C9-C10-O11 -33°; C9-C10-C12-C13 -51°; C10-C12-C13-C14 -62°, 0.00
2: H24-N1-S2-O3 -135°; N1-S2-C5-C6 87°; C8-C9-C10-O11 -121°; C9-C10-C12-C13 48°; C10-C12-C13-C14 59°, 2.46
3: H24-N1-S2-O3 -140°; N1-S2-C5-C6 -98°; C8-C9-C10-O11 -62°; C9-C10-C12-C13 -52°; C10-C12-C13-C14 87°, 2.48
4: H24-N1-S2-O3 -142°; N1-S2-C5-C6 72°; C8-C9-C10-O11 -40°; C9-C10-C12-C13 -60°; C10-C12-C13-C14 -59°, 5.53
5: H24-N1-S2-O3 -14°; N1-S2-C5-C6 -125°; C8-C9-C10-O11 58°; C9-C10-C12-C13 -32°; C10-C12-C13-C14 85°, 5.78

**NS(=O)(=O)c1cc2c(c(Nc3ccccc3)c1)CCCN2**

1: H22-N1-S2-O3 -2°; N1-S2-C5-C6 -97°; C8-C9-N10-C11 172°; C9-N10-C11-C12 -48°, 0.00
2: H22-N1-S2-O3 125°; N1-S2-C5-C6 -95°; C8-C9-N10-C11 -71°; C9-N10-C11-C12 -2°, 0.24
3: H22-N1-S2-O3 -5°; N1-S2-C5-C6 92°; C8-C9-N10-C11 -70°; C9-N10-C11-C12 -3°, 0.43
4: H22-N1-S2-O3 -5°; N1-S2-C5-C6 -103°; C8-C9-N10-C11 173°; C9-N10-C11-C12 -49°, 2.50

**NS(=O)(=O)c1cc2cc([N+](=O)[O-])ccc2cc1/N=N/c1cnon1**

1: H25-N1-S2-O3 -41°; N1-S2-C5-C6 -125°; C8-C9-N10-O11 -179°; C16-C17-N18-N19 -28°; N18-N19-C20-C21 159°, 0.00
2: H25-N1-S2-O3 132°; N1-S2-C5-C6 -3°; C8-C9-N10-O11 179°; C16-C17-N18-N19 15°; N18-N19-C20-C21 -2°, 1.63
3: H25-N1-S2-O3 156°; N1-S2-C5-C6 -123°; C8-C9-N10-O11 1°; C16-C17-N18-N19 -21°; N18-N19-C20-C21 163°, 2.73
4: H25-N1-S2-O3 139°; N1-S2-C5-C6 -19°; C8-C9-N10-O11 -179°; C16-C17-N18-N19 -107°; N18-N19-C20-C21 18°, 24.20